## Calculated enthalpies of homolysis of NC(=O)CC(=S)C(=O)O (isolated molecules, 298.15 K, ±0.5 kcal/mol)

bond  radicals formed                             enthalpy of homolysis (kcal/mol)
C-C   N[C]=O + [CH2]C(=S)C(=O)O                   68.3
C-C   [CH2]C(N)=O + O=C(O)[C]=S                   81.8
C-C   NC(=O)C[C]=S + O=[C]O                       83.7
C-H   NC(=O)[CH]C(=S)C(=O)O + hydrogen atom, [H]  85.6
C-O   NC(=O)CC(=S)[C]=O + hydroxyl radical, [OH]  88.8
C-N   amino radical, [NH2] + O=[C]CC(=S)C(=O)O    100.1
O-H   NC(=O)CC(=S)C([O])=O + hydrogen atom, [H]   106.3
N-H   [NH]C(=O)CC(=S)C(=O)O + hydrogen atom, [H]  114.6